# Reaction enthalpies from bond strengths, computed (gas phase, 298.15 K, bond dissociation enthalpies in kcal/mol, from a machine-learned potential, ±0.6 kcal/mol)

CC(=O)OC(CCC#N)CC(N)=O + Cl → N#CCCC(Cl)CC(N)=O + CC(=O)O: ΔH -1.1 kcal/mol
  broken: C-O in CC(=O)OC(CCC#N)CC(N)=O 90.0, Cl-H in Cl 103.0
  formed: C-Cl in N#CCCC(Cl)CC(N)=O 84.8, O-H in CC(=O)O 109.3

FC(F)C=Cc1ccccc1 + Cl → FC(F)Cl + C=Cc1ccccc1: ΔH 11.2 kcal/mol
  broken: C-C in FC(F)C=Cc1ccccc1 105.3, Cl-H in Cl 103.0
  formed: C-Cl in FC(F)Cl 86.2, C-H in C=Cc1ccccc1 110.9